## Geometry, calculated (gas phase, Å, at the energy minimum)

30
C13H11F3N2O
F 1.6675 4.4437 1.1926
C 1.1793 -2.8112 -0.1647
H -0.2939 4.2504 -0.4101
C -1.5015 -0.6889 1.1255
F 2.6366 2.9625 -0.0299
C 1.1862 -2.8266 -2.5766
N -2.0007 1.3720 -0.0366
H 2.5692 -3.9203 -1.3462
C -0.4558 -1.5105 -1.3780
H 1.5815 -3.1307 0.7860
C -1.6930 2.6168 -0.4089
C 0.4351 2.5196 0.6492
H -2.2981 -1.5569 2.7608
H 1.6117 -3.1666 -3.5093
H 0.8432 0.6270 1.5997
C 0.0866 -1.9434 -0.1706
C 0.1025 -1.9622 -2.5743
C -0.4942 3.2391 -0.0903
H -2.4404 3.1371 -0.9924
H -1.2812 -0.3168 3.0981
C 1.7695 3.1293 0.9752
C 0.1375 1.2252 1.0422
C 1.7231 -3.2481 -1.3613
F 2.3141 2.5812 2.0631
O -0.3792 -1.5797 1.0634
H -0.3221 -1.6236 -3.5088
H -2.2925 -1.0517 0.4689
H -1.2920 -0.8288 -1.4099
C -1.1016 0.7016 0.6823
N -1.9974 -0.6398 2.4608

Structure: N[C@H](Oc1ccccc1)c1cc(C(F)(F)F)ccn1